**Conformers (computed, isolated molecules, atoms numbered as in the SMILES, hydrogens last, ±0.1 kcal/mol)**

**C#CCC(=O)/N=C\c1ccncc1**

conformer: shape | ΔE (kcal/mol)
1: C2-C3-C4-O5 137°; C3-C4-N6-C7 97°; N6-C7-C8-C9 -157° | 0.00
2: C2-C3-C4-O5 134°; C3-C4-N6-C7 98°; N6-C7-C8-C9 -161° | 0.02
3: C2-C3-C4-O5 -6°; C3-C4-N6-C7 -90°; N6-C7-C8-C9 -21° | 1.24

**CS/C=C/C=N/Cc1ccccc1**

1: C1-S2-C3-C4 -168°; C3-C4-C5-N6 180°; C5-N6-C7-C8 -120°; N6-C7-C8-C9 -48° | 0.00
2: C1-S2-C3-C4 164°; C3-C4-C5-N6 -180°; C5-N6-C7-C8 119°; N6-C7-C8-C9 -136° | 0.02
3: C1-S2-C3-C4 162°; C3-C4-C5-N6 180°; C5-N6-C7-C8 119°; N6-C7-C8-C9 -125° | 0.04
4: C1-S2-C3-C4 163°; C3-C4-C5-N6 -179°; C5-N6-C7-C8 -122°; N6-C7-C8-C9 13° | 0.06
5: C1-S2-C3-C4 164°; C3-C4-C5-N6 -179°; C5-N6-C7-C8 -118°; N6-C7-C8-C9 -59° | 0.08

**CS/C=C/C=N\Cc1ccccc1**

1: C1-S2-C3-C4 -172°; C3-C4-C5-N6 -180°; C5-N6-C7-C8 176°; N6-C7-C8-C9 -166° | 0.00
2: C1-S2-C3-C4 179°; C3-C4-C5-N6 -179°; C5-N6-C7-C8 -80°; N6-C7-C8-C9 142° | 0.05
3: C1-S2-C3-C4 -167°; C3-C4-C5-N6 180°; C5-N6-C7-C8 79°; N6-C7-C8-C9 -140° | 0.07
4: C1-S2-C3-C4 -176°; C3-C4-C5-N6 -180°; C5-N6-C7-C8 -80°; N6-C7-C8-C9 134° | 0.07
5: C1-S2-C3-C4 169°; C3-C4-C5-N6 -177°; C5-N6-C7-C8 -79°; N6-C7-C8-C9 -27° | 0.09

**CS/C=C\C=N\Cc1ccccc1**

1: C1-S2-C3-C4 -166°; C3-C4-C5-N6 -177°; C5-N6-C7-C8 -121°; N6-C7-C8-C9 127° | 0.00
2: C1-S2-C3-C4 -179°; C3-C4-C5-N6 -179°; C5-N6-C7-C8 -119°; N6-C7-C8-C9 -57° | 0.03
3: C1-S2-C3-C4 176°; C3-C4-C5-N6 179°; C5-N6-C7-C8 -118°; N6-C7-C8-C9 -59° | 0.03
4: C1-S2-C3-C4 -167°; C3-C4-C5-N6 -177°; C5-N6-C7-C8 -118°; N6-C7-C8-C9 -65° | 0.05
5: C1-S2-C3-C4 -168°; C3-C4-C5-N6 -178°; C5-N6-C7-C8 123°; N6-C7-C8-C9 -13° | 0.10